Geometry and vibrations of C[C@H](Oc1nccs1)S(C)(=O)=O, C6H9NO3S2, computed (gas phase, Å, at the energy minimum)

Vibrational wavenumbers, cm⁻¹: 36, 46, 60, 158, 188, 202, 223, 229, 258, 263, 307, 341, 399, 472, 513, 526, 535, 599, 616, 694, 720, 761, 787, 810, 880, 898, 924, 971, 976, 1040, 1082, 1111, 1154, 1184, 1205, 1269, 1306, 1343, 1353, 1360, 1382, 1417, 1452, 1464, 1495, 1502, 1519, 1562, 3061, 3063, 3118, 3150, 3156, 3168, 3185, 3237, 3270
Zero-point energy: 97.2 kcal/mol
Entropy at 298.15 K (vibrations below 60 cm^-1 counted as 60): 460.9 J/(mol K)
Rotational constants (GHz): 1.561, 0.442, 0.418

21
C[C@H](Oc1nccs1)S(C)(=O)=O
S -2.45 -0.95 -1.51
O -0.19 2.37 1.80
O 2.08 1.37 1.92
C -0.71 -2.75 -1.11
C -0.86 -0.58 -0.94
H -1.02 -0.27 1.86
C 0.74 1.02 -0.27
S 0.71 1.29 1.52
C 1.19 2.30 -0.94
O -0.58 0.72 -0.72
H 0.47 3.09 -0.75
C -1.99 -2.61 -1.52
H 1.27 2.13 -2.01
H 0.61 -1.04 1.85
H 0.07 -0.07 3.26
H -2.68 -3.38 -1.83
H 2.16 2.59 -0.55
H 1.40 0.18 -0.45
H -0.18 -3.68 -1.02
N -0.06 -1.57 -0.77
C 0.02 -0.19 2.18